# Electron affinities of radicals (calculated, isolated molecules, 298.15 K, from a machine-learned potential, ±2 kJ/mol)

radical: anion, electron affinity (kJ/mol)
CC1CCCC[C](C=O)C1: CC1CCCC[C-](C=O)C1, 152.4